# Electron affinities of radicals, computed (gas phase, 298.15 K, from a machine-learned potential, ±0.03 eV)

radical                          anion                             electron affinity (eV)
C#Cc1cccc(S(=O)(=O)N[CH]C=O)c1   C#Cc1cccc(S(=O)(=O)N[CH-]C=O)c1   2.446
C#Cc1cccc(S(=O)(=O)[N]CC2CC2)c1  C#Cc1cccc(S(=O)(=O)[N-]CC2CC2)c1  3.272
C#Cc1cccc(S(=O)(=O)[N]CC=C)c1    C#Cc1cccc(S(=O)(=O)[N-]CC=C)c1    3.417
[C]#Cc1cccc(S(=O)(=O)NCC=C)c1    [C-]#Cc1cccc(S(=O)(=O)NCC=C)c1    3.630
[C]#Cc1cccc(S(=O)(=O)NCC2CC2)c1  [C-]#Cc1cccc(S(=O)(=O)NCC2CC2)c1  3.671
C#Cc1cccc(S(=O)(=O)[N]CC=O)c1    C#Cc1cccc(S(=O)(=O)[N-]CC=O)c1    3.690
[C]#Cc1cccc(S(=O)(=O)NCC=O)c1    [C-]#Cc1cccc(S(=O)(=O)NCC=O)c1    3.694